Calculated conformers (gas phase, atoms numbered as in the SMILES, hydrogens last, machine-learned potential, ±0.4 kJ/mol):

C=CC[C@@H](/C=C\CF)OC=C

conformer,shape,energy above the lowest (kJ/mol)
1,C1-C2-C3-C4 118°; C2-C3-C4-C5 66°; C3-C4-C5-C6 -110°; C5-C6-C7-F8 1°; C3-C4-O9-C10 163°,0.0
2,C1-C2-C3-C4 -115°; C2-C3-C4-C5 -54°; C3-C4-C5-C6 -89°; C5-C6-C7-F8 -130°; C3-C4-O9-C10 164°,0.3
3,C1-C2-C3-C4 1°; C2-C3-C4-C5 167°; C3-C4-C5-C6 96°; C5-C6-C7-F8 -164°; C3-C4-O9-C10 160°,0.7
4,C1-C2-C3-C4 -117°; C2-C3-C4-C5 -63°; C3-C4-C5-C6 104°; C5-C6-C7-F8 -164°; C3-C4-O9-C10 78°,2.0
5,C1-C2-C3-C4 120°; C2-C3-C4-C5 73°; C3-C4-C5-C6 -103°; C5-C6-C7-F8 -1°; C3-C4-O9-C10 81°,3.9

C=CC[C@@H](/C=C/Oc1ccccc1)OC=C

conformer,shape,energy above the lowest (kJ/mol)
1,C1-C2-C3-C4 -120°; C2-C3-C4-C5 172°; C3-C4-C5-C6 109°; C5-C6-O7-C8 -147°; C6-O7-C8-C9 25°,0.0
2,C1-C2-C3-C4 -119°; C2-C3-C4-C5 177°; C3-C4-C5-C6 -119°; C5-C6-O7-C8 -156°; C6-O7-C8-C9 29°,3.0
3,C1-C2-C3-C4 109°; C2-C3-C4-C5 58°; C3-C4-C5-C6 114°; C5-C6-O7-C8 154°; C6-O7-C8-C9 155°,5.2
4,C1-C2-C3-C4 -118°; C2-C3-C4-C5 -61°; C3-C4-C5-C6 115°; C5-C6-O7-C8 153°; C6-O7-C8-C9 -25°,5.8
5,C1-C2-C3-C4 121°; C2-C3-C4-C5 171°; C3-C4-C5-C6 112°; C5-C6-O7-C8 0°; C6-O7-C8-C9 89°,6.9

C=CC[C@@H](/C=C\Oc1ccccc1)OC=C

conformer,shape,energy above the lowest (kJ/mol)
1,C1-C2-C3-C4 -118°; C2-C3-C4-C5 176°; C3-C4-C5-C6 -117°; C5-C6-O7-C8 -149°; C6-O7-C8-C9 30°,0.0
2,C1-C2-C3-C4 118°; C2-C3-C4-C5 -61°; C3-C4-C5-C6 -133°; C5-C6-O7-C8 -150°; C6-O7-C8-C9 30°,7.4
3,C1-C2-C3-C4 120°; C2-C3-C4-C5 -61°; C3-C4-C5-C6 -134°; C5-C6-O7-C8 149°; C6-O7-C8-C9 -29°,7.9
4,C1-C2-C3-C4 117°; C2-C3-C4-C5 63°; C3-C4-C5-C6 -131°; C5-C6-O7-C8 152°; C6-O7-C8-C9 152°,8.5
5,C1-C2-C3-C4 127°; C2-C3-C4-C5 -50°; C3-C4-C5-C6 -53°; C5-C6-O7-C8 148°; C6-O7-C8-C9 -26°,10.1

C=CC[C@@H](/C=C/c1ccc(C)cc1)OC=C

conformer,shape,energy above the lowest (kJ/mol)
1,C1-C2-C3-C4 114°; C2-C3-C4-C5 64°; C3-C4-C5-C6 -107°; C5-C6-C7-C8 171°; C3-C4-O14-C15 162°,0.0
2,C1-C2-C3-C4 118°; C2-C3-C4-C5 70°; C3-C4-C5-C6 -111°; C5-C6-C7-C8 6°; C3-C4-O14-C15 80°,1.8
3,C1-C2-C3-C4 122°; C2-C3-C4-C5 171°; C3-C4-C5-C6 113°; C5-C6-C7-C8 -167°; C3-C4-O14-C15 156°,2.3
4,C1-C2-C3-C4 124°; C2-C3-C4-C5 -62°; C3-C4-C5-C6 115°; C5-C6-C7-C8 -4°; C3-C4-O14-C15 156°,3.0
5,C1-C2-C3-C4 120°; C2-C3-C4-C5 -59°; C3-C4-C5-C6 -119°; C5-C6-C7-C8 -12°; C3-C4-O14-C15 169°,3.2

C=CC[C@@H](/C=C\c1ccc(C)cc1)OC=C

conformer,shape,energy above the lowest (kJ/mol)
1,C1-C2-C3-C4 -121°; C2-C3-C4-C5 175°; C3-C4-C5-C6 -110°; C5-C6-C7-C8 40°; C3-C4-O14-C15 162°,0.0
2,C1-C2-C3-C4 -113°; C2-C3-C4-C5 -55°; C3-C4-C5-C6 -111°; C5-C6-C7-C8 -138°; C3-C4-O14-C15 160°,6.3
3,C1-C2-C3-C4 116°; C2-C3-C4-C5 62°; C3-C4-C5-C6 -123°; C5-C6-C7-C8 43°; C3-C4-O14-C15 167°,6.6
4,C1-C2-C3-C4 4°; C2-C3-C4-C5 74°; C3-C4-C5-C6 -138°; C5-C6-C7-C8 -40°; C3-C4-O14-C15 80°,6.7
5,C1-C2-C3-C4 -110°; C2-C3-C4-C5 72°; C3-C4-C5-C6 -127°; C5-C6-C7-C8 49°; C3-C4-O14-C15 169°,9.6

C=CC[C@@H](/C=C/c1ccc(OC)cc1)OC=C

conformer,shape,energy above the lowest (kJ/mol)
1,C1-C2-C3-C4 122°; C2-C3-C4-C5 172°; C3-C4-C5-C6 112°; C5-C6-C7-C8 173°; C9-C10-O11-C12 180°,0.0
2,C1-C2-C3-C4 1°; C2-C3-C4-C5 167°; C3-C4-C5-C6 113°; C5-C6-C7-C8 11°; C9-C10-O11-C12 -179°,0.3
3,C1-C2-C3-C4 -114°; C2-C3-C4-C5 -56°; C3-C4-C5-C6 -102°; C5-C6-C7-C8 -3°; C9-C10-O11-C12 179°,0.6
4,C1-C2-C3-C4 109°; C2-C3-C4-C5 68°; C3-C4-C5-C6 122°; C5-C6-C7-C8 -167°; C9-C10-O11-C12 0°,1.5
5,C1-C2-C3-C4 -118°; C2-C3-C4-C5 -56°; C3-C4-C5-C6 -98°; C5-C6-C7-C8 -166°; C9-C10-O11-C12 180°,1.7